Reaction enthalpies from bond strengths, computed (isolated molecules, 298.15 K, bond dissociation enthalpies in kcal/mol, machine-learned potential, ±0.6 kcal/mol)

CSCC(=O)Nc1cccc(C(C)=O)c1 + C -> CSCC(=O)Nc1cccc(C)c1 + CC=O: ΔH 10.6 kcal/mol
  broken: C-C in CSCC(=O)Nc1cccc(C(C)=O)c1 98.2, C-H in C 104.7
  formed: C-C in CSCC(=O)Nc1cccc(C)c1 103.2, C-H in CC=O 89.1

CSCC(=O)Nc1cccc(Cl)c1 + OO -> CSCC(=O)NO + Oc1cccc(Cl)c1: ΔH -20.3 kcal/mol
  broken: N-C in CSCC(=O)Nc1cccc(Cl)c1 112.0, O-O in OO 50.1
  formed: N-O in CSCC(=O)NO 71.0, C-O in Oc1cccc(Cl)c1 111.4

CSCC(=O)Nc1cccc(NC(C)=O)c1 + C -> CNC(=O)CSC + CC(=O)Nc1ccccc1: ΔH 8.9 kcal/mol
  broken: N-C in CSCC(=O)Nc1cccc(NC(C)=O)c1 113.0, C-H in C 104.7
  formed: N-C in CNC(=O)CSC 96.2, C-H in CC(=O)Nc1ccccc1 112.6

CSc1cccc(NC(=O)CBr)c1 + Br -> O=C(CBr)Nc1cccc(Br)c1 + CS: ΔH 6.4 kcal/mol
  broken: C-S in CSc1cccc(NC(=O)CBr)c1 87.1, Br-H in Br 87.2
  formed: C-Br in O=C(CBr)Nc1cccc(Br)c1 81.8, S-H in CS 86.1

CSc1cccc(NC(=O)CC#N)c1 + C -> CSc1cccc(C)c1 + N#CCC(N)=O: ΔH 0.9 kcal/mol
  broken: C-N in CSc1cccc(NC(=O)CC#N)c1 113.7, C-H in C 104.7
  formed: C-C in CSc1cccc(C)c1 102.1, N-H in N#CCC(N)=O 115.4